Conformers of C[C@H]1C[C@H](CC2CCCC2)[C@H]([N+](=O)[O-])C1 (computed, gas phase, atoms numbered as in the SMILES, hydrogens last, machine-learned potential, ±0.004 eV)

| conformer | shape | ΔE (eV) |
| --- | --- | --- |
| 1 | C3-C4-C5-C6 175°; C4-C5-C6-C7 -62°; C4-C11-N12-O13 -78° | 0.000 |
| 2 | C3-C4-C5-C6 175°; C4-C5-C6-C7 -63°; C4-C11-N12-O13 99° | 0.001 |
| 3 | C3-C4-C5-C6 62°; C4-C5-C6-C7 179°; C4-C11-N12-O13 -78° | 0.009 |
| 4 | C3-C4-C5-C6 63°; C4-C5-C6-C7 -179°; C4-C11-N12-O13 101° | 0.015 |